Reaction thermochemistry, computed (gas phase, 298.15 K, ±0.4 to 0.9 kcal/mol)

| reaction | heat of reaction (kcal/mol) | ΔG (kcal/mol) |
| --- | --- | --- |
| CC(=O)OCC#CCCl + methane, C -> chloromethylacetylene, C#CCCl + ethyl acetate, CCOC(C)=O | 2.6 | 0.8 |
| CC(=O)OCC#CCCl + methane, C -> CC#CCOC(C)=O + chloromethane, CCl | -0.3 | -2.3 |
| CC(=O)OCC#CCCl + water, O -> CC(=O)OCC#CCO + hydrogen chloride, Cl | 4.6 | 5.0 |
| CC(=O)OCC#CCCl + chlorine, ClCl -> O=C(CCl)OCC#CCCl + hydrogen chloride, Cl | -22.6 | -21.6 |
| CC(=O)OCC#COc1ccccc1 + methane, C -> CC#COc1ccccc1 + methyl acetate, COC(C)=O | 2.9 | -0.7 |
| CC(=O)OCC#COc1ccccc1 + chlorine, ClCl -> O=C(CCl)OCC#COc1ccccc1 + hydrogen chloride, Cl | -22.4 | -21.2 |
| CC(=O)OCC#COc1ccccc1 + chlorine, ClCl -> CC(=O)OCC#COc1cccc(Cl)c1 + hydrogen chloride, Cl | -28.9 | -28.1 |
| CC(=O)OCC#COc1ccccc1 + water, O -> acetic acid, CC(=O)O + OCC#COc1ccccc1 | 4.3 | 2.0 |
| CC(C)(C)C#CCC(=O)O + hydrogen, [H][H] -> CC(C)(C)C=CCC(=O)O | -40.8 | -31.2 |
| CC(C)(C)C#CCC(=O)O + chlorine, ClCl -> CC(C)(C)C#CC(Cl)C(=O)O + hydrogen chloride, Cl | -22.4 | -21.8 |
| CC(C)(C)C#CCC(=O)O + methane, C -> CC#CCC(=O)O + isobutane, CC(C)C | 4.2 | 1.8 |
| CC(C)(C)C#CCC(=O)O + methanol, CO -> COC(=O)CC#CC(C)(C)C + water, O | -4.6 | -3.2 |
| CC(C)(C)C#CCO + methane, C -> CC#CCO + isobutane, CC(C)C | 4.1 | 2.1 |
| CC(C)(C)C#CCO + chlorine, ClCl -> CC(C)(C)C#CC(O)Cl + hydrogen chloride, Cl | -31.1 | -30.3 |
| CC(C)(C)C#CCO -> CC(C)(C)C#CC=O + hydrogen, [H][H] | 17.7 | 9.0 |
| CC(C)(C)C#CCO + hydrogen, [H][H] -> CC(C)(C)C=CCO | -40.8 | -31.0 |
| CC(C)(C)C#CCS(C)(=O)=O + chlorine, ClCl -> CC(C)(C)C#CCS(=O)(=O)CCl + hydrogen chloride, Cl | -23.3 | -22.4 |
| CC(C)(C)C#CCS(C)(=O)=O + hydrogen, [H][H] -> CC(C)(C)C=CCS(C)(=O)=O | -41.3 | -31.9 |
| CC(C)(C)C#CCS(C)(=O)=O + methane, C -> CC#CCS(C)(=O)=O + isobutane, CC(C)C | 4.4 | 1.8 |
| CC(C)(C)C#CCS(C)(=O)=O + chlorine, ClCl -> CC(C)(C#CCS(C)(=O)=O)CCl + hydrogen chloride, Cl | -28.7 | -27.8 |
| CC(C)(C)CC#CCCl + chlorine, ClCl -> CC(C)(C)C(Cl)C#CCCl + hydrogen chloride, Cl | -26.8 | -26.1 |
| CC(C)(C)CC#CCCl + hydrogen, [H][H] -> CC(C)(C)CC=CCCl | -40.7 | -31.4 |
| CC(C)(C)CC#CCCl + methane, C -> isobutane, CC(C)C + CCC#CCCl | 6.2 | 3.9 |
| CC(C)(C)CC#CCCl + water, O -> CC(C)(C)CC#CCO + hydrogen chloride, Cl | 5.1 | 5.3 |
| CC(C)(C)CC#CCO + methane, C -> ethane, CC + CC(C)CC#CCO | 5.7 | 4.2 |
| CC(C)(C)CC#CCO + hydrogen, [H][H] -> CC(C)(C)CC=CCO | -39.6 | -30.2 |
| CC(C)(C)CC#CCO + chlorine, ClCl -> CC(C)(C)CC#CC(O)Cl + hydrogen chloride, Cl | -31.3 | -30.2 |
| CC(C)(C)CC#CCO -> CC(C)(C)CC#CC=O + hydrogen, [H][H] | 17.5 | 8.8 |
| CC(C)(C)CC#Cc1ccc(Cl)cc1 + nitric acid, O[N+](=O)[O-] -> CC(C)(C)CC#Cc1ccc(Cl)c([N+](=O)[O-])c1 + water, O | -23.0 | -21.4 |
| CC(C)(C)CC#Cc1ccc(Cl)cc1 + nitric acid, O[N+](=O)[O-] -> CC(C)(C)CC#Cc1ccc(Cl)cc1[N+](=O)[O-] + water, O | -26.0 | -24.2 |
| CC(C)(C)CC#Cc1ccc(Cl)cc1 + chlorine, ClCl -> CC(C)(C)C(Cl)C#Cc1ccc(Cl)cc1 + hydrogen chloride, Cl | -26.9 | -26.2 |
| CC(C)(C)CC#Cc1ccc(Cl)cc1 + chlorine, ClCl -> CC(C)(C)CC#Cc1ccc(Cl)cc1Cl + hydrogen chloride, Cl | -28.8 | -27.9 |
| CC(C)C#CCCl + water, O -> CC(C)C#CCO + hydrogen chloride, Cl | 5.1 | 5.4 |
| CC(C)C#CCCl + chlorine, ClCl -> CC(C)C#CC(Cl)Cl + hydrogen chloride, Cl | -24.2 | -23.6 |
| CC(C)C#CCCl + methane, C -> ethane, CC + CCC#CCCl | 4.0 | 2.9 |
| CC(C)C#CCCl + hydrogen, [H][H] -> CC(C)C=CCCl | -41.9 | -32.6 |
| CC(C)CC#CS(C)(=O)=O + chlorine, ClCl -> CC(C)(Cl)CC#CS(C)(=O)=O + hydrogen chloride, Cl | -32.4 | -31.3 |
| CC(C)CC#CS(C)(=O)=O + hydrogen, [H][H] -> CC(C)CC=CS(C)(=O)=O | -46.8 | -37.5 |
| CC(C)CC#CS(C)(=O)=O + chlorine, ClCl -> CC(CCl)CC#CS(C)(=O)=O + hydrogen chloride, Cl | -29.1 | -28.2 |
| CC(C)CC#CS(C)(=O)=O + methane, C -> CC#CS(C)(=O)=O + isobutane, CC(C)C | 3.0 | 0.8 |
| CCC#CCBr + methane, C -> C#CCBr + propane, CCC | 7.2 | 6.5 |
| CCC#CCBr + hydrogen, [H][H] -> CCC=CCBr | -41.5 | -32.0 |
| CCC#CCBr + hydrogen chloride, Cl -> CCC#CCCl + hydrogen bromide, Br | 2.8 | 2.9 |
| CCC#CCBr + ammonia, N -> CCC#CCN + hydrogen bromide, Br | 3.7 | 4.3 |
| CCC#CCC(=O)O + chlorine, ClCl -> CC(Cl)C#CCC(=O)O + hydrogen chloride, Cl | -27.6 | -26.7 |
| CCC#CCC(=O)O + chlorine, ClCl -> O=C(O)CC#CCCCl + hydrogen chloride, Cl | -28.4 | -27.8 |
| CCC#CCC(=O)O + methylamine, CN -> CCC#CCC(=O)NC + water, O | -9.7 | -8.9 |
| CCC#CCC(=O)O + hydrogen, [H][H] -> CCC=CCC(=O)O | -40.6 | -31.2 |